Computed positions (pm) and forces (nN, ±0.014), one bond to hydrogen stretched or pressed. Atoms in the order of the SMILES, hydrogens last

molecule                         bond     relaxed length (pm)  length (pm)  force on H, away from its neighbour (nN)  energy above the relaxed shape (zJ)
O=C1C[C@H](CF)N1                 C5–H11   109.0                100.3        5.947                                     24
C=C[C@H](C=O)OC/C=C/C(F)(F)F     C2–H16   108.4                99.6         6.139                                     24
COc1ccc([C@H](C#N)CC(F)(F)F)cc1  C7–H22   109.2                131.1        -6.212                                    84
C=C[C@H](CC(=O)O)O/C=C/P(C)C     C2–H16   108.4                130.1        -6.532                                    87
COCC=C=CCCOC                     C1–H13   109.3                120.2        -4.102                                    25
C=C/C=C(/C(=O)Br)C(=O)OC         C11–H18  108.7                95.7         10.356                                    59
C[S@](=O)/C(=C\C(N)=O)C1CC1      C10–H19  108.0                99.5         6.139                                     24

O=C1C[C@H](CF)N1

atom  x (pm)  y (pm)  z (pm)  Fx (nN)  Fy (nN)  Fz (nN)
O1    38.9    199.5   -203.0  -0.001   0.036    -0.030
C2    33.0    108.4   -125.2  0.024    -0.026   0.045
C3    -45.7   -23.5   -115.7  -0.013   0.008    0.037
C4    32.6    -47.1   15.9    0.018    0.111    -0.040
C5    -51.9   -53.1   139.8   2.801    4.901    -0.288
F6    30.2    -47.9   251.6   0.110    0.035    0.109
N7    97.2    81.9    -7.1    0.023    0.002    -0.018
H8    -24.7   -93.5   -195.8  0.005    -0.026   -0.029
H9    -153.0  -10.2   -104.2  0.001    0.006    -0.006
H10   101.9   -131.1  12.9    0.009    -0.013   0.000
H11   -104.0  -138.7  143.5   -3.052   -5.097   0.269
H12   -119.8  32.1    144.4   0.089    0.059    -0.042
H13   169.6   130.9   42.7    -0.014   0.001    -0.006

C=C[C@H](C=O)OC/C=C/C(F)(F)F

atom  x (pm)  y (pm)  z (pm)  Fx (nN)  Fy (nN)  Fz (nN)
C1    79.5    101.0   -254.0  0.105    -0.047   0.017
C2    -15.9   148.4   -174.2  4.676    -2.735   2.243
C3    -11.8   139.4   -24.7   0.153    -0.058   -0.011
C4    -5.4    281.2   30.8    0.098    -0.094   -0.012
O5    -102.4  346.0   60.2    -0.107   0.071    0.021
O6    102.8   67.9    16.6    -0.049   0.012    0.025
C7    89.4    13.6    146.2   0.032    -0.008   -0.012
C8    14.0    -115.8  148.1   0.023    0.019    0.030
C9    -25.4   -179.2  38.3    -0.010   0.037    -0.037
C10   -99.6   -308.2  42.1    -0.009   -0.042   0.013
F11   -122.3  -351.9  166.3   0.003    0.004    -0.009
F12   -32.3   -404.6  -22.3   -0.015   0.010    0.000
F13   -218.7  -297.2  -18.6   0.022    -0.003   0.007
H14   166.2   51.1    -213.6  0.029    -0.019   -0.024
H15   71.5    111.4   -361.3  -0.007   -0.008   0.041
H16   -95.6   195.4   -211.2  -4.908   2.878    -2.307
H17   -103.6  92.7    12.2    -0.023   -0.002   0.004
H18   97.3    320.9   39.9    0.012    0.007    0.002
H19   190.5   -2.8    183.6   -0.008   -0.006   0.009
H20   41.3    85.1    214.0   -0.012   -0.003   -0.004
H21   -7.0    -158.0  245.6   -0.004   -0.004   -0.001
H22   -5.6    -140.4  -60.7   0.000    -0.011   0.008

COc1ccc([C@H](C#N)CC(F)(F)F)cc1

atom  x (pm)  y (pm)  z (pm)  Fx (nN)  Fy (nN)  Fz (nN)
C1    -420.6  60.4    -181.5  -0.002   0.020    -0.022
O2    -291.1  103.8   -219.0  -0.034   0.006    -0.013
C3    -186.7  54.5    -147.9  -0.007   -0.014   0.017
C4    -198.6  -34.7   -41.9   -0.008   0.019    0.020
C5    -83.9   -78.8   24.2    -0.056   -0.071   0.040
C6    41.9    -35.5   -14.3   0.437    -0.051   -0.119
C7    168.3   -76.7   59.0    3.707    -0.667   -3.559
C8    150.3   -205.6  126.6   0.261    0.272    -0.357
N9    131.7   -306.1  180.5   -0.035   -0.117   0.087
C10   210.0   33.0    158.4   0.262    -0.067   -0.335
C11   351.9   20.4    207.2   0.059    0.043    -0.011
F12   438.9   23.7    105.1   0.020    0.042    0.047
F13   373.7   -92.9   273.9   -0.010   -0.033   0.022
F14   382.8   121.9   288.8   -0.022   -0.023   -0.022
C15   52.4    53.6    -121.4  -0.069   0.115    -0.088
C16   -60.2   98.5    -187.7  0.032    -0.004   0.021
H17   -430.7  -47.6   -193.1  -0.002   -0.004   0.001
H18   -489.4  110.8   -248.6  0.023    -0.018   0.016
H19   -443.1  88.3    -78.5   -0.002   0.004    0.003
H20   -295.0  -70.9   -9.8    0.027    0.003    -0.003
H21   -94.3   -149.2  105.8   0.001    -0.012   -0.002
H22   264.3   -91.8   -29.0   -4.516   0.659    4.215
H23   202.2   129.6   108.8   0.002    -0.001   0.006
H24   143.8   33.7    244.7   -0.055   -0.058   0.024
H25   150.0   88.0    -153.6  -0.014   -0.037   0.016
H26   -52.8   166.9   -271.0  0.005    -0.001   0.000

C=C[C@H](CC(=O)O)O/C=C/P(C)C

atom  x (pm)  y (pm)  z (pm)  Fx (nN)  Fy (nN)  Fz (nN)
C1    -232.2  -123.9  112.0   -0.245   -0.253   -0.406
C2    -153.6  -173.0  16.6    -2.406   -2.723   -4.406
C3    -3.8    -164.3  16.2    0.049    -0.190   -0.356
C4    58.5    -301.5  34.7    0.004    -0.016   0.021
C5    206.8   -297.8  8.9     -0.057   -0.058   0.085
O6    261.7   -224.9  -69.3   0.042    0.063    -0.061
O7    272.7   -389.5  82.2    -0.021   0.007    -0.008
O8    47.2    -85.4   123.0   -0.104   -0.070   0.019
C9    49.7    49.0    106.4   -0.004   0.108    -0.036
C10   -1.0    121.6   6.1     0.022    -0.034   0.034
P11   21.0    300.6   8.3     -0.033   0.015    0.012
C12   -151.5  353.1   -28.3   0.001    -0.032   0.052
C13   92.2    325.1   -159.4  -0.019   0.003    -0.052
H14   -339.4  -135.3  106.8   0.018    0.022    0.027
H15   -190.8  -71.0   196.6   0.090    0.013    -0.002
H16   -205.2  -235.7  -85.0   2.617    3.146    5.091
H17   31.6    -122.5  -78.4   -0.020   -0.011   0.032
H18   14.7    -372.1  -36.2   -0.003   0.015    0.006
H19   38.5    -338.4  135.0   0.011    0.003    -0.025
H20   365.7   -382.1  57.4    0.024    -0.009   -0.002
H21   101.2   95.8    189.3   -0.001   -0.015   0.001
H22   -55.3   74.7    -75.3   -0.011   -0.006   -0.010
H23   -192.8  299.7   -114.0  -0.002   0.001    -0.014
H24   -214.4  334.5   58.7    0.020    0.003    -0.024
H25   -152.9  460.0   -49.2   -0.004   0.023    -0.007
H26   193.9   286.4   -161.6  0.017    -0.009   0.002
H27   33.4    274.6   -236.3  0.012    0.014    0.025
H28   95.6    431.7   -182.0  0.000    -0.009   0.003

COCC=C=CCCOC

atom  x (pm)  y (pm)  z (pm)  Fx (nN)  Fy (nN)  Fz (nN)
C1    360.1   -21.8   139.6   -2.233   2.421    -1.385
O2    312.1   -57.4   267.3   0.083    0.154    -0.300
C3    186.2   -121.5  261.4   -0.088   -0.069   -0.022
C4    75.4    -27.5   221.9   0.055    0.029    0.103
C5    1.1     -44.6   115.6   -0.050   -0.020   -0.038
C6    -71.0   -64.1   8.2     -0.013   0.022    -0.027
C7    -36.5   -6.7    -126.5  0.051    0.004    -0.012
C8    -143.6  87.6    -177.4  -0.008   -0.006   0.013
O9    -262.9  14.3    -194.5  0.026    0.014    0.000
C10   -368.2  96.4    -239.1  0.005    0.008    0.049
H11   366.7   -109.7  74.6    -0.132   0.115    -0.059
H12   459.3   20.1    153.4   -0.088   0.135    -0.032
H13   289.4   59.7    86.6    2.446    -2.789   1.752
H14   168.5   -159.9  361.7   0.008    0.006    -0.011
H15   189.5   -205.8  191.5   -0.006   0.031    0.024
H16   58.7    58.2    286.4   0.004    -0.025   -0.020
H17   -162.2  -122.1  15.1    -0.002   -0.012   0.009
H18   -25.1   -87.5   -199.1  0.002    0.001    0.008
H19   58.4    46.7    -120.8  -0.026   -0.009   0.005
H20   -112.8  132.0   -272.8  -0.006   -0.007   -0.012
H21   -159.4  169.1   -105.7  -0.013   -0.002   -0.001
H22   -455.9  33.5    -250.4  -0.026   -0.016   -0.010
H23   -389.8  175.7   -166.7  0.008    -0.004   -0.011
H24   -344.2  142.6   -335.3  0.003    0.014    -0.025

C=C/C=C(/C(=O)Br)C(=O)OC

atom  x (pm)  y (pm)  z (pm)  Fx (nN)  Fy (nN)  Fz (nN)
C1    -163.1  -262.3  -147.6  -0.045   -0.054   -0.020
C2    -108.7  -147.0  -106.3  -0.018   0.027    -0.018
C3    11.6    -147.2  -25.9   0.051    -0.029   0.005
C4    75.5    -38.7   22.2    0.020    -0.040   -0.005
C5    202.3   -46.7   97.3    -0.019   0.022    -0.012
O6    275.7   43.9    118.4   0.018    0.008    -0.003
Br7   252.3   -225.4  163.3   -0.014   -0.011   0.008
C8    24.9    99.8    -4.1    0.001    0.031    0.109
O9    -12.7   139.4   -111.5  -0.025   0.031    -0.046
O10   23.3    172.3   107.6   0.128    -0.206   0.036
C11   -20.0   307.9   90.3    9.317    -0.021   3.377
H12   -118.5  -357.5  -122.0  -0.002   0.019    0.007
H13   -252.8  -263.9  -207.8  0.033    0.018    0.018
H14   -152.5  -52.2   -133.7  0.001    -0.008   0.004
H15   53.2    -244.3  -1.8    -0.008   0.029    -0.007
H16   -13.5   352.9   188.6   0.144    0.006    -0.010
H17   45.2    358.9   19.9    0.153    0.012    0.085
H18   -109.9  310.0   57.6    -9.735   0.168    -3.528

C[S@](=O)/C(=C\C(N)=O)C1CC1

atom  x (pm)  y (pm)  z (pm)  Fx (nN)  Fy (nN)  Fz (nN)
C1    -197.9  -158.7  2.0     0.007    0.020    0.008
S2    -29.7   -196.2  55.1    0.015    0.011    -0.011
O3    -36.9   -213.3  202.3   -0.004   -0.005   0.011
C4    34.2    -27.1   29.5    -0.018   -0.001   -0.019
C5    87.3    12.5    -87.0   -0.001   -0.006   0.019
C6    86.2    -71.4   -208.6  0.015    0.052    0.016
N7    170.6   -30.6   -307.4  0.053    0.051    0.012
O8    13.0    -168.2  -221.7  -0.028   -0.034   -0.011
C9    25.9    55.4    151.3   0.042    0.005    0.065
C10   -78.5   165.4   156.1   3.064    -0.923   4.974
C11   67.4    199.5   153.3   0.037    -0.011   0.031
H12   -255.1  -249.9  17.9    -0.006   -0.006   0.006
H13   -196.7  -131.5  -103.1  -0.007   -0.007   0.001
H14   -236.0  -79.0   65.5    0.000    -0.009   -0.004
H15   133.4   110.3   -93.9   -0.002   -0.012   0.002
H16   180.5   -91.0   -386.9  0.005    -0.027   -0.026
H17   243.7   35.2    -288.3  -0.037   -0.024   -0.008
H18   37.3    -0.8    242.7   0.012    -0.010   0.003
H19   -130.4  181.2   72.7    -3.182   0.975    -5.159
H20   -133.1  177.9   248.3   0.056    -0.025   0.081
H21   106.6   243.8   62.9    -0.027   -0.005   0.009
H22   113.0   235.3   244.3   0.011    -0.008   0.003